**Computed geometry (isolated molecules, Å, at the energy minimum)**

**CCO[C@@H]1CC[C@]2(C(=O)Nc3ccc(C(N)=O)[nH]3)CCSC[C@H]12, C16H23N3O3S**

Rotational constants (GHz): 0.354, 0.125, 0.107

46
C16H23N3O3S
H -0.4899 1.7382 0.9352
H -2.5971 -0.4592 4.2368
H -2.9964 -2.2361 0.8396
N 0.4364 1.3741 0.7993
C -0.4609 -2.6353 -0.2152
H -2.3511 -1.9503 3.3385
H 0.4842 -2.9067 -0.6800
H -3.1317 -1.4518 -4.2364
H -2.2648 -2.8132 -4.9599
H 0.7383 -2.4432 1.6195
H -1.0332 -3.1676 -2.8216
C 0.6391 0.0349 0.9674
C -2.6479 -2.4036 -4.0264
N 5.5002 4.0890 -0.7441
H -0.2872 -0.7897 -1.3453
H -1.1467 -3.4750 -0.3314
C 1.2499 3.6634 0.2299
C 1.4058 2.3046 0.4347
C -0.6117 -0.7624 1.3658
H -0.2293 -0.6463 3.4704
O -2.0671 -1.6649 -1.8506
H -0.9571 -2.8270 1.8968
C 3.4021 3.0921 -0.1292
O 5.3799 1.8566 -0.3665
C -1.0166 -0.3225 2.7830
C -1.6917 -0.5901 0.2712
C 2.5248 4.1583 -0.1299
H 3.0699 1.0353 0.2994
H -1.0599 0.7666 2.8415
H 2.7601 5.1805 -0.3723
C -0.2728 -2.2598 1.2677
S -3.7025 -0.3712 2.1578
C -1.5237 -2.2132 -3.0387
C -2.3576 -0.8632 3.2545
C 4.8327 2.9468 -0.4072
H 6.5013 4.0213 -0.7728
C -3.0473 -1.1589 0.6747
H 5.0979 4.9826 -0.5340
C -1.0818 -1.3901 -0.8821
H -3.7661 -0.9877 -0.1227
H -3.3925 -3.0891 -3.6266
H -1.8430 0.4525 -0.0131
H 0.3326 4.2183 0.3237
O 1.7388 -0.4739 0.8174
N 2.6965 1.9691 0.2187
H -0.7628 -1.5322 -3.4376

**COC(=O)[C@@H](CN)Cc1ccc(C(F)(F)F)cc1, C12H14F3NO2**

Rotational constants (GHz): 1.119, 0.155, 0.144

32
C12H14F3NO2
C 0.1472 -0.4497 3.0451
C 0.0242 -0.2961 -1.5467
O 0.0958 1.1577 -3.4022
F -1.1189 1.0237 5.5790
C 0.6656 0.6842 -0.5435
C -1.6015 0.0831 4.7518
O 1.3199 -0.7135 -3.5500
H 0.1030 2.4516 -4.9468
H 1.6073 -0.8104 1.5100
F -1.3144 -1.1002 5.3063
C 0.2317 -1.7607 -1.1743
H 2.1209 -2.0430 -1.8538
H 0.6260 -1.0898 3.7719
H -1.5776 1.8351 0.4573
H 1.7397 -3.0021 -0.5953
H 1.7381 0.4987 -0.5143
H -0.2346 -2.3805 -1.9471
F -2.9336 0.2132 4.7583
C 0.6996 -0.2882 1.7809
C -1.0312 0.2117 3.3725
C -1.6544 1.0358 2.4419
C -1.0943 1.1908 1.1809
H 0.3201 0.7440 -5.4244
C 0.5607 -0.0089 -2.9298
C 0.5835 1.5116 -4.7021
N 1.6442 -2.0649 -0.9611
H -2.5685 1.5495 2.7014
H -1.0495 -0.0941 -1.5769
C 0.0866 0.5336 0.8352
H -0.3005 -1.9480 -0.2414
H 1.6642 1.6254 -4.6811
H 0.5007 1.7002 -0.9016

**C1C[C@@H]2CC[C@@]23CCCN[C@H]3C1, C11H19N**

Rotational constants (GHz): 1.438, 0.904, 0.728

31
C11H19N
C 1.2069 -0.8605 -1.4863
C -0.7200 -1.4023 -0.7089
C 0.7407 2.5664 0.3213
C 0.1363 -0.1082 -0.6576
N 1.4520 1.3793 0.7777
H -1.2695 0.7476 1.5793
C -0.9927 -1.3802 1.8154
C -0.5141 1.1284 -1.2577
C 0.3616 2.3681 -1.1343
H -0.1692 2.7770 0.9037
H -1.7265 -1.5136 2.6114
H -0.1622 3.2467 -1.5139
C 0.6618 0.1504 0.7618
H 1.4060 3.4218 0.4357
H -0.1657 -2.0626 2.0334
H 1.0488 -2.5717 -0.1148
H 1.8223 1.5267 1.7071
H -1.3182 -1.3678 -1.6238
H 0.4974 -3.0031 -1.7404
H -1.9067 -2.7847 0.4393
H -0.7585 0.9237 -2.3029
H -1.4647 1.3148 -0.7452
C -0.4578 0.0491 1.8012
H 1.2751 2.2406 -1.7191
C -1.6210 -1.7303 0.4696
C 0.5714 -2.1930 -1.0180
H -0.0597 0.3184 2.7829
H 1.3659 -0.6524 1.0047
H -2.5460 -1.1549 0.3671
H 1.0591 -0.7071 -2.5561
H 2.2474 -0.6669 -1.2325

**C1C[C@@H]2CC[C@]23CCCN[C@@H]3C1, C11H19N**

Rotational constants (GHz): 1.342, 0.976, 0.723

31
C11H19N
H -1.4684 -1.4017 1.0788
H 0.9692 1.6344 -2.2346
H 0.8999 -0.6160 2.8196
H -0.0890 -2.0826 2.9451
N 0.5070 -0.4611 -2.1833
H 0.7005 1.6203 0.3331
C -0.4424 -0.4941 -1.0733
H -2.3562 0.5586 2.3517
C 0.2646 -1.3072 2.2696
H 2.1408 0.5427 -2.9687
C 1.4508 0.6510 -2.1317
H 1.7784 0.6440 1.3053
H -1.0131 -1.4226 -1.1711
H -1.0108 1.5180 1.7459
C -0.7838 -0.6010 1.3879
H -2.9241 1.7041 0.1514
C 2.2071 0.6117 -0.8144
H 0.0096 -0.4556 -3.0644
H -3.0904 -0.0385 0.1369
H 2.0116 -1.8261 0.8917
C -2.3580 0.7719 0.1936
C -1.4398 0.6942 -1.0437
H 2.9078 1.4464 -0.7680
H -0.8790 1.6266 -1.1203
C 0.9263 -1.7546 0.9289
H 2.7873 -0.3122 -0.7699
C 0.2634 -0.5151 0.2700
C 1.2334 0.6679 0.3609
H 0.4884 -2.6855 0.5688
H -2.0640 0.6425 -1.9396
C -1.6270 0.6396 1.5438

**COC(=O)C1CCN(OC(C)=O)CC1, C9H15NO4**

Rotational constants (GHz): 2.389, 0.271, 0.256

29
C9H15NO4
C -0.0769 4.1936 -2.7458
C 0.6101 -4.1555 2.7969
H -1.7411 -1.5481 0.8515
C -0.3546 1.3061 -0.4929
H -0.3612 1.9360 0.4015
H 1.8019 1.4690 -0.6409
H -1.1135 4.5153 -2.7988
H 0.5787 5.0372 -2.5645
O -1.4319 1.9676 -2.5528
N 0.2874 -1.2972 0.5304
H -1.4436 -0.3645 -1.2859
H 1.6343 -3.9092 3.0622
C -1.0325 -0.7257 0.7895
C 1.0418 0.6894 -0.6273
O -0.5254 -3.7927 0.7039
O 0.6280 -2.1043 1.6811
H 2.2773 -0.7464 0.4110
H -1.0296 -0.1827 1.7449
O 0.1138 3.3108 -1.6346
C -1.3940 0.2034 -0.3576
C 0.1645 -3.3788 1.5908
H 0.5100 -5.2146 2.5876
H 1.1030 0.1377 -1.5676
H 1.3127 0.2893 1.4798
C 1.3112 -0.2601 0.5279
H 0.1870 3.6934 -3.6740
H -2.3826 0.6269 -0.1837
C -0.6449 2.2007 -1.6715
H -0.0300 -3.8963 3.6388

**C=CC(=C)/C=C/[C@@H]1CO1, C8H10O**

Rotational constants (GHz): 3.297, 0.849, 0.717

19
C8H10O
H -0.8360 -0.6367 0.5320
C -0.2899 1.1024 -0.4705
H 0.4835 1.6525 -0.9948
H -0.6173 -2.5542 -0.6713
C 1.4079 -2.1513 -0.2037
C 2.4231 -0.0000 0.3054
H 2.3751 1.0519 0.5460
O -2.6545 1.0097 0.2507
H -1.9545 2.2244 -1.3269
C -1.6251 1.7349 -0.4166
H 0.5368 -3.9934 -0.7339
H -1.6164 2.0915 1.7523
H 2.3992 -2.5793 -0.1100
C 1.3105 -0.7137 0.0614
H -2.9078 3.0367 0.8359
C -2.1943 2.2228 0.8465
C 0.3854 -2.9398 -0.5527
H 3.3970 -0.4691 0.2796
C -0.0225 -0.0892 0.0704